Computed positions (Å), relaxed positions (Å), forces (meV/Å, ±9) and work on the way back, half of force times distance (meV), distorted molecules. Atoms in the order of the SMILES, hydrogens last

**C=C[C@@H](COC)O/C=C\CCl**

{"atoms": ["C", "C", "C", "C", "O", "C", "O", "C", "C", "C", "Cl", "H", "H", "H", "H", "H", "H", "H", "H", "H", "H", "H", "H", "H"],
 "positions": [[-0.679, -0.484, 2.131], [-0.313, 0.53, 1.702], [-0.056, 0.851, 0.167], [1.44, 1.022, -0.162], [1.856, 2.094, 0.526], [3.268, 2.291, 0.299], [-0.52, -0.19, -0.616], [-1.837, -0.371, -0.889], [-2.409, -1.397, -1.354], [-1.654, -2.856, -1.608], [-1.995, -3.989, -0.308], [-0.946, -0.569, 3.149], [-0.997, -1.375, 1.586], [-0.145, 1.385, 2.122], [-0.66, 1.704, -0.052], [1.928, 0.165, 0.012], [1.5, 1.189, -1.408], [3.573, 3.158, 0.964], [3.781, 1.441, 0.744], [3.581, 2.366, -0.773], [-2.526, 0.545, -0.58], [-3.462, -1.426, -1.444], [-0.685, -2.642, -1.765], [-1.942, -3.151, -2.596]],
 "relaxed_positions": [[-0.808, -0.546, 2.12], [-0.32, 0.577, 1.6], [-0.076, 0.797, 0.137], [1.403, 0.961, -0.172], [1.865, 2.087, 0.532], [3.244, 2.292, 0.329], [-0.507, -0.3, -0.658], [-1.847, -0.369, -0.859], [-2.432, -1.472, -1.329], [-1.681, -2.719, -1.606], [-1.93, -3.929, -0.285], [-0.944, -0.64, 3.187], [-1.084, -1.391, 1.504], [-0.045, 1.41, 2.235], [-0.593, 1.707, -0.189], [1.939, 0.056, 0.136], [1.535, 1.092, -1.252], [3.527, 3.172, 0.899], [3.824, 1.433, 0.677], [3.465, 2.462, -0.729], [-2.407, 0.531, -0.63], [-3.501, -1.458, -1.475], [-0.613, -2.542, -1.651], [-2.016, -3.211, -2.513]],
 "forces": [[-5677.0, -13444.0, 5390.0], [4764.0, 9824.0, -10688.0], [-268.0, -1388.0, 1720.0], [-4153.0, 2272.0, -4670.0], [2160.0, 1806.0, 262.0], [108.0, 666.0, 1535.0], [55.0, -2075.0, -1562.0], [461.0, 6388.0, 3075.0], [187.0, -6719.0, -1575.0], [-3959.0, 3335.0, 54.0], [138.0, 16.0, -327.0], [11.0, -180.0, 1219.0], [531.0, 272.0, -304.0], [947.0, 4503.0, 3485.0], [-9.0, 1152.0, -214.0], [2026.0, -3287.0, 940.0], [-55.0, -306.0, 2917.0], [-392.0, -725.0, -1331.0], [193.0, -291.0, -190.0], [-636.0, 274.0, 807.0], [1553.0, -1668.0, -744.0], [-752.0, 99.0, -197.0], [3688.0, 432.0, 543.0], [-921.0, -957.0, -142.0]],
 "work": [[753.0], [759.0], [14.0], [31.0], [4.0], [22.0], [147.0], [50.0], [230.0], [282.0], [1.0], [30.0], [-13.0], [301.0], [16.0], [249.0], [241.0], [47.0], [12.0], [68.0], [123.0], [16.0], [185.0], [57.0]]}

Sum of the work: 3626 meV. Energy above the relaxed shape: 3563 meV

**CS(=O)(=O)OCCOc1ccccc1**

{"atoms": ["C", "S", "O", "O", "O", "C", "C", "O", "C", "C", "C", "C", "C", "C", "H", "H", "H", "H", "H", "H", "H", "H", "H", "H", "H", "H"],
 "positions": [[-1.534, -2.545, 0.148], [-0.861, -3.104, -1.392], [-1.845, -3.863, -2.09], [0.386, -3.693, -1.148], [-0.698, -1.799, -2.222], [0.624, -1.129, -2.291], [0.555, 0.167, -1.631], [0.514, -0.067, -0.236], [0.51, 1.048, 0.639], [0.357, 2.384, 0.169], [0.303, 3.376, 1.103], [0.364, 3.1, 2.427], [0.454, 1.805, 2.897], [0.508, 0.788, 1.978], [-0.799, -1.888, 0.6], [-2.472, -2.012, -0.094], [-1.716, -3.409, 0.741], [0.787, -1.027, -3.345], [1.369, -1.817, -1.904], [1.459, 0.767, -1.881], [-0.299, 0.707, -1.899], [0.379, 2.593, -0.877], [0.237, 4.441, 0.77], [0.297, 3.933, 3.156], [0.483, 1.585, 3.958], [0.615, -0.257, 2.317]],
 "relaxed_positions": [[-1.522, -2.54, 0.134], [-0.873, -3.128, -1.388], [-1.893, -3.842, -2.069], [0.404, -3.716, -1.153], [-0.68, -1.784, -2.21], [0.611, -1.151, -2.29], [0.575, 0.183, -1.601], [0.541, -0.053, -0.207], [0.475, 1.036, 0.614], [0.377, 2.348, 0.166], [0.31, 3.383, 1.1], [0.345, 3.119, 2.46], [0.447, 1.799, 2.896], [0.514, 0.76, 1.982], [-0.791, -1.878, 0.587], [-2.452, -2.02, -0.072], [-1.701, -3.415, 0.753], [0.812, -1.012, -3.35], [1.366, -1.802, -1.857], [1.47, 0.751, -1.868], [-0.309, 0.742, -1.919], [0.352, 2.581, -0.887], [0.235, 4.402, 0.748], [0.295, 3.927, 3.174], [0.482, 1.578, 3.953], [0.605, -0.267, 2.304]],
 "forces": [[-252.0, 993.0, -1092.0], [-2139.0, -713.0, -88.0], [-60.0, 323.0, 290.0], [1935.0, -525.0, 410.0], [867.0, 1087.0, -199.0], [-845.0, -1715.0, -575.0], [1801.0, 870.0, 1431.0], [309.0, 852.0, 1471.0], [-845.0, 235.0, -2657.0], [622.0, -2160.0, -96.0], [-44.0, 2312.0, -1198.0], [-278.0, 1154.0, 2604.0], [6.0, 239.0, 278.0], [487.0, -2033.0, 792.0], [-88.0, 46.0, 55.0], [519.0, -278.0, 290.0], [-159.0, -666.0, 420.0], [112.0, 228.0, -564.0], [19.0, 172.0, 273.0], [-429.0, -343.0, -3.0], [-1373.0, 828.0, -749.0], [-143.0, 149.0, -389.0], [9.0, -1108.0, 301.0], [125.0, -638.0, -568.0], [-12.0, 80.0, -161.0], [-140.0, 613.0, -276.0]],
 "work": [[9.0], [21.0], [8.0], [22.0], [15.0], [24.0], [46.0], [31.0], [47.0], [45.0], [10.0], [57.0], [-1.0], [32.0], [0.0], [9.0], [3.0], [5.0], [8.0], [0.0], [29.0], [3.0], [18.0], [-3.0], [0.0], [-1.0]]}

Sum of the work: 437 meV. Energy above the relaxed shape: 434 meV

**Oc1ccc(C2CC2)cc1**

{"atoms": ["O", "C", "C", "C", "C", "C", "C", "C", "C", "C", "H", "H", "H", "H", "H", "H", "H", "H", "H", "H"],
 "positions": [[-3.745, -1.188, -0.432], [-2.414, -0.642, -0.204], [-1.885, -0.881, 1.107], [-0.577, -0.493, 1.368], [0.234, 0.004, 0.271], [1.616, 0.367, 0.542], [2.286, 1.574, -0.184], [2.748, 0.135, -0.497], [-0.329, 0.112, -0.943], [-1.708, -0.275, -1.228], [-4.17, -1.361, 0.293], [-2.488, -1.31, 1.91], [-0.164, -0.652, 2.278], [1.902, 0.182, 1.587], [1.697, 2.118, -0.837], [2.919, 2.184, 0.45], [3.601, -0.194, -0.169], [2.391, -0.31, -1.44], [0.193, 0.529, -1.76], [-2.13, -0.128, -2.174]],
 "relaxed_positions": [[-3.753, -1.037, -0.452], [-2.456, -0.708, -0.168], [-1.905, -0.853, 1.097], [-0.576, -0.501, 1.315], [0.223, -0.005, 0.289], [1.635, 0.359, 0.559], [2.275, 1.535, -0.133], [2.701, 0.142, -0.485], [-0.356, 0.132, -0.978], [-1.678, -0.213, -1.209], [-4.171, -1.361, 0.348], [-2.505, -1.241, 1.911], [-0.157, -0.618, 2.306], [1.942, 0.194, 1.583], [1.664, 2.073, -0.843], [2.955, 2.146, 0.441], [3.671, -0.194, -0.152], [2.378, -0.26, -1.433], [0.233, 0.512, -1.803], [-2.121, -0.105, -2.19]],
 "forces": [[5325.0, 2690.0, -6893.0], [-4501.0, -3997.0, 4014.0], [749.0, 1043.0, -277.0], [-1337.0, 163.0, -3992.0], [-768.0, -633.0, 2026.0], [1982.0, 647.0, -193.0], [1082.0, -2490.0, 2106.0], [-6157.0, 2417.0, -1703.0], [-2649.0, -410.0, -1530.0], [4069.0, 2122.0, -730.0], [-3323.0, -1327.0, 6654.0], [26.0, 141.0, -417.0], [1217.0, -336.0, 2654.0], [46.0, 345.0, -577.0], [-1027.0, 661.0, -1349.0], [86.0, -146.0, -168.0], [4584.0, -1525.0, 1790.0], [285.0, 374.0, 521.0], [733.0, 266.0, -726.0], [-422.0, -7.0, -1210.0]],
 "work": [[251.0], [299.0], [8.0], [104.0], [25.0], [15.0], [96.0], [143.0], [58.0], [120.0], [185.0], [4.0], [36.0], [4.0], [6.0], [5.0], [176.0], [9.0], [28.0], [8.0]]}

Sum of the work: 1581 meV. Energy above the relaxed shape: 1548 meV

**C=CO[C@@H](/C=C/C#N)OC**

{"atoms": ["C", "C", "O", "C", "C", "C", "C", "N", "O", "C", "H", "H", "H", "H", "H", "H", "H", "H", "H"],
 "positions": [[0.445, -0.691, -2.796], [-0.624, -0.509, -1.958], [-0.772, 0.07, -0.819], [0.57, 0.33, -0.167], [0.252, 1.174, 1.033], [-1.013, 1.431, 1.477], [-1.324, 2.461, 2.543], [-1.485, 2.82, 3.6], [1.29, -0.882, 0.137], [0.689, -1.586, 0.947], [1.365, -0.763, -2.441], [0.331, -1.244, -3.873], [-1.684, -0.651, -2.527], [1.011, 1.059, -0.896], [1.052, 1.413, 1.562], [-1.991, 1.31, 0.8], [1.452, -2.397, 1.118], [-0.056, -2.251, 0.293], [0.301, -1.221, 1.87]],
 "relaxed_positions": [[0.404, -0.778, -2.777], [-0.678, -0.475, -2.064], [-0.727, -0.002, -0.783], [0.491, 0.385, -0.201], [0.182, 1.174, 1.039], [-1.047, 1.532, 1.417], [-1.271, 2.281, 2.615], [-1.467, 2.882, 3.584], [1.34, -0.688, 0.08], [0.751, -1.7, 0.887], [1.405, -0.722, -2.384], [0.26, -1.118, -3.79], [-1.679, -0.58, -2.455], [1.049, 1.004, -0.909], [1.044, 1.447, 1.634], [-1.912, 1.263, 0.829], [1.547, -2.399, 1.12], [-0.043, -2.215, 0.347], [0.348, -1.288, 1.814]],
 "forces": [[-4265.0, -1898.0, -2409.0], [-2508.0, -1144.0, -6612.0], [2181.0, 398.0, 3296.0], [-1905.0, 717.0, -747.0], [-4597.0, -1814.0, -1197.0], [-1971.0, 2638.0, -1854.0], [1833.0, -4209.0, -4112.0], [-821.0, 2085.0, 3583.0], [3831.0, 9898.0, -6753.0], [-3630.0, -10417.0, 2826.0], [4110.0, 201.0, 1447.0], [-210.0, 1645.0, 2946.0], [2352.0, 258.0, 1742.0], [725.0, -1472.0, 403.0], [3377.0, 1395.0, 2419.0], [2591.0, -409.0, 1536.0], [-825.0, 386.0, 966.0], [162.0, 1174.0, 1998.0], [-426.0, 569.0, 517.0]],
 "work": [[147.0], [399.0], [94.0], [108.0], [157.0], [222.0], [279.0], [29.0], [1248.0], [396.0], [128.0], [233.0], [78.0], [52.0], [97.0], [134.0], [-39.0], [76.0], [-44.0]]}

Sum of the work: 3796 meV. Energy above the relaxed shape: 3802 meV

**CCCC(C)(O)O**

{"atoms": ["C", "C", "C", "C", "C", "O", "O", "H", "H", "H", "H", "H", "H", "H", "H", "H", "H", "H", "H"],
 "positions": [[2.576, -0.286, 0.356], [1.438, 0.081, -0.451], [0.236, -0.27, 0.467], [-1.187, 0.209, -0.188], [-2.447, -0.407, 0.771], [-1.139, -0.347, -1.748], [-1.411, 1.562, -0.291], [3.634, 0.125, -0.263], [2.856, -1.109, 0.464], [2.806, 0.265, 1.362], [1.337, 1.196, -0.522], [1.373, -0.109, -1.41], [0.277, 0.205, 1.402], [0.126, -1.467, 0.549], [-2.344, -0.104, 1.695], [-2.34, -1.559, 0.618], [-3.309, -0.13, 0.105], [-1.849, -0.36, -2.021], [-0.525, 1.98, -0.77]],
 "relaxed_positions": [[2.679, -0.254, 0.348], [1.406, 0.223, -0.337], [0.163, -0.251, 0.402], [-1.152, 0.165, -0.24], [-2.348, -0.335, 0.542], [-1.142, -0.369, -1.549], [-1.292, 1.569, -0.297], [3.567, 0.08, -0.186], [2.707, -1.343, 0.394], [2.74, 0.123, 1.369], [1.42, 1.316, -0.382], [1.375, -0.138, -1.364], [0.168, 0.133, 1.424], [0.175, -1.342, 0.463], [-2.339, 0.071, 1.551], [-2.33, -1.421, 0.587], [-3.266, -0.012, 0.052], [-1.974, -0.119, -1.96], [-0.557, 1.907, -0.816]],
 "forces": [[3579.0, 14562.0, -1617.0], [-2686.0, 3479.0, 5879.0], [-3003.0, -2673.0, -4218.0], [-18.0, -2299.0, -72.0], [1425.0, -2920.0, -9385.0], [20410.0, 915.0, 11244.0], [3659.0, 1303.0, -1447.0], [-2559.0, -844.0, 1441.0], [3074.0, -13176.0, 1582.0], [-1269.0, -784.0, -1750.0], [639.0, -394.0, 375.0], [-253.0, -2405.0, -4482.0], [348.0, 426.0, 1273.0], [299.0, 2758.0, 115.0], [102.0, 1737.0, 4495.0], [-167.0, 2007.0, 714.0], [291.0, 53.0, 1597.0], [-20461.0, -164.0, -7480.0], [-3409.0, -1580.0, 1738.0]],
 "work": [[424.0], [625.0], [221.0], [52.0], [1040.0], [1078.0], [227.0], [160.0], [1257.0], [91.0], [29.0], [-68.0], [-20.0], [175.0], [-171.0], [127.0], [-33.0], [1031.0], [72.0]]}

Sum of the work: 6316 meV. Energy above the relaxed shape: 6650 meV